Computed positions (Å) and forces (eV/Å, ±0.009), distorted molecules. Atoms in the order of the SMILES, hydrogens last

CO/C=C/[N+](=O)[O-]

Energy above the relaxed shape: 0.27 eV

| atom | x (Å) | y (Å) | z (Å) | Fx (eV/Å) | Fy (eV/Å) | Fz (eV/Å) |
| --- | --- | --- | --- | --- | --- | --- |
| C1 | 0.48 | -0.57 | 1.83 | 0.18 | 1.76 | 1.33 |
| O2 | -0.66 | 0.21 | 1.44 | -0.01 | -0.03 | -0.28 |
| C3 | -0.77 | 0.46 | 0.13 | 0.95 | -0.53 | -0.31 |
| C4 | 0.12 | 0.03 | -0.80 | -3.82 | 2.43 | -0.51 |
| N5 | -0.20 | 0.42 | -2.22 | 1.90 | -1.52 | 2.92 |
| O6 | -1.18 | 1.05 | -2.44 | -1.98 | 1.30 | -0.72 |
| O7 | 0.62 | 0.04 | -3.01 | 0.76 | -0.28 | -1.42 |
| H8 | 0.41 | -0.66 | 2.94 | 0.03 | -0.06 | -0.94 |
| H9 | 0.47 | -1.52 | 1.37 | -0.02 | -1.01 | -0.48 |
| H10 | 1.41 | -0.01 | 1.59 | -0.49 | -0.40 | 0.04 |
| H11 | -1.65 | 1.06 | -0.15 | 0.54 | -0.40 | 0.20 |
| H12 | 0.98 | -0.51 | -0.69 | 1.97 | -1.25 | 0.16 |

O=C(/C=C(\O)c1ccco1)CO

Energy above the relaxed shape: 3.52 eV

| atom | x (Å) | y (Å) | z (Å) | Fx (eV/Å) | Fy (eV/Å) | Fz (eV/Å) |
| --- | --- | --- | --- | --- | --- | --- |
| O1 | 1.32 | 0.77 | 2.43 | -2.91 | 0.70 | -1.80 |
| C2 | 0.21 | 1.11 | 1.78 | 3.35 | 2.50 | 6.68 |
| C3 | -0.27 | 0.55 | 0.66 | 0.24 | -3.32 | -4.78 |
| C4 | 0.54 | -0.46 | -0.05 | -0.70 | 4.06 | 4.81 |
| O5 | 1.70 | -0.76 | 0.51 | 0.05 | -2.47 | -3.43 |
| C6 | 0.13 | -1.00 | -1.26 | -0.83 | -2.52 | -3.28 |
| C7 | 0.68 | -2.13 | -2.02 | -0.02 | 3.66 | 2.99 |
| C8 | -0.11 | -2.30 | -3.14 | 0.42 | -0.32 | 0.73 |
| C9 | -1.14 | -1.51 | -2.99 | -5.53 | 5.97 | -0.15 |
| O10 | -1.14 | -0.51 | -1.90 | 4.19 | -4.85 | -0.54 |
| C11 | -0.55 | 2.35 | 2.59 | -5.47 | -2.93 | -8.78 |
| O12 | -0.02 | 2.78 | 3.67 | 1.49 | 0.99 | 2.77 |
| H13 | -1.16 | 0.85 | 0.10 | 0.09 | 0.18 | 0.70 |
| H14 | 1.86 | -0.48 | 1.41 | -0.80 | 1.42 | 1.24 |
| H15 | 1.60 | -2.59 | -1.75 | 0.33 | -0.24 | 0.14 |
| H16 | 0.03 | -2.83 | -4.01 | 0.41 | -1.59 | -1.49 |
| H17 | -2.01 | -1.18 | -3.63 | 1.38 | -1.09 | 0.60 |
| H18 | -1.71 | 1.88 | 2.62 | 2.63 | 1.26 | 0.56 |
| H19 | -0.69 | 3.11 | 1.65 | 0.46 | -1.02 | 2.32 |
| H20 | 0.77 | 2.26 | 3.71 | 1.21 | -0.40 | 0.70 |

O=C[C@H]1CC[C@H](B(O)O)CC1

Energy above the relaxed shape: 0.96 eV

| atom | x (Å) | y (Å) | z (Å) | Fx (eV/Å) | Fy (eV/Å) | Fz (eV/Å) |
| --- | --- | --- | --- | --- | --- | --- |
| O1 | -1.07 | -1.43 | -3.55 | -0.02 | 0.03 | -0.02 |
| C2 | -1.44 | -0.53 | -2.85 | -0.01 | -0.05 | -0.03 |
| C3 | -0.70 | 0.00 | -1.66 | -0.05 | -0.40 | 0.08 |
| C4 | -1.60 | -0.08 | -0.42 | -0.02 | -0.01 | 0.01 |
| C5 | -0.89 | 0.50 | 0.80 | -0.01 | -0.01 | 0.00 |
| C6 | 0.46 | -0.17 | 1.06 | 0.01 | 0.03 | 0.03 |
| B7 | 1.22 | 0.39 | 2.32 | 0.03 | -0.02 | 0.00 |
| O8 | 0.69 | 1.28 | 3.21 | 0.02 | 0.00 | 0.02 |
| O9 | 2.50 | -0.04 | 2.55 | -0.04 | 0.02 | 0.00 |
| C10 | 1.33 | -0.11 | -0.20 | -0.06 | -0.38 | 0.07 |
| C11 | 0.63 | -0.69 | -1.42 | -0.59 | -3.24 | 0.56 |
| H12 | -2.41 | -0.03 | -3.06 | 0.00 | 0.00 | 0.01 |
| H13 | -0.53 | 1.07 | -1.86 | 0.08 | 0.01 | 0.00 |
| H14 | -1.84 | -1.13 | -0.23 | 0.02 | 0.01 | -0.02 |
| H15 | -2.55 | 0.44 | -0.60 | 0.00 | 0.02 | 0.00 |
| H16 | -1.55 | 0.39 | 1.68 | 0.01 | 0.00 | -0.02 |
| H17 | -0.75 | 1.57 | 0.64 | 0.00 | 0.01 | 0.00 |
| H18 | 0.27 | -1.24 | 1.26 | 0.02 | 0.01 | -0.02 |
| H19 | -0.20 | 1.55 | 2.99 | -0.02 | 0.00 | 0.00 |
| H20 | 2.87 | 0.35 | 3.34 | 0.00 | 0.00 | -0.01 |
| H21 | 1.60 | 0.93 | -0.41 | -0.04 | 0.01 | -0.07 |
| H22 | 2.27 | -0.64 | -0.02 | -0.02 | 0.02 | -0.01 |
| H23 | 1.25 | -0.62 | -2.31 | -0.04 | -0.32 | 0.04 |
| H24 | 0.38 | -2.08 | -1.22 | 0.73 | 4.24 | -0.62 |

C[S@@](=O)[C@@H]1CCC=C[C@H]1[SiH3]

Energy above the relaxed shape: 1.39 eV

| atom | x (Å) | y (Å) | z (Å) | Fx (eV/Å) | Fy (eV/Å) | Fz (eV/Å) |
| --- | --- | --- | --- | --- | --- | --- |
| C1 | -0.01 | -1.71 | -2.23 | 0.72 | -1.38 | -0.07 |
| S2 | 1.29 | -1.61 | -1.02 | 2.31 | 2.84 | 0.12 |
| O3 | 2.33 | -0.53 | -1.55 | -2.10 | -2.51 | 0.70 |
| C4 | 0.44 | -0.61 | 0.30 | 0.90 | 1.04 | -2.39 |
| C5 | -0.77 | -1.29 | 0.79 | -0.31 | 1.31 | -0.59 |
| C6 | -1.19 | -0.64 | 2.03 | -0.99 | 1.87 | 2.47 |
| C7 | -1.29 | 0.91 | 1.88 | 0.41 | -0.27 | 0.52 |
| C8 | -0.66 | 1.51 | 0.84 | -2.32 | 1.95 | 0.98 |
| C9 | 0.06 | 0.80 | -0.27 | 3.87 | 0.91 | 4.76 |
| Si10 | 1.54 | 2.02 | -0.57 | 0.93 | -2.37 | -2.39 |
| H11 | -0.30 | -0.73 | -2.46 | -0.73 | 1.29 | -0.34 |
| H12 | -0.81 | -2.37 | -1.87 | 0.20 | 0.29 | -0.16 |
| H13 | 0.50 | -2.14 | -3.09 | -0.30 | -0.08 | 0.06 |
| H14 | 1.27 | -0.46 | 1.02 | -0.58 | -0.30 | -0.02 |
| H15 | -0.54 | -2.27 | 0.98 | 0.19 | -2.66 | 0.35 |
| H16 | -1.57 | -1.21 | 0.03 | 0.27 | -0.16 | 0.21 |
| H17 | -0.52 | -0.84 | 2.92 | -0.42 | -0.04 | -0.95 |
| H18 | -2.18 | -1.02 | 2.32 | -0.02 | 0.04 | 0.15 |
| H19 | -1.80 | 1.52 | 2.70 | 0.80 | -1.06 | -1.42 |
| H20 | -0.84 | 2.66 | 0.77 | 0.60 | -2.10 | -0.03 |
| H21 | -0.52 | 0.82 | -1.07 | -2.44 | -0.34 | -3.68 |
| H22 | 2.81 | 1.59 | 0.10 | -0.54 | 0.35 | 0.17 |
| H23 | 1.12 | 3.35 | -0.29 | -0.30 | 1.03 | 0.53 |
| H24 | 1.83 | 1.96 | -2.08 | -0.16 | 0.33 | 1.02 |